Calculated conformers of CON1CCN(F)CC1 (gas phase, atoms numbered as in the SMILES, hydrogens last, machine-learned potential, ±0.004 eV)

conformer: shape | ΔE (eV)
1: C1-O2-N3-C4 122°; O2 on N3 equatorial; F7 on N6 equatorial | 0.000
2: C1-O2-N3-C4 121°; O2 on N3 axial; F7 on N6 equatorial | 0.005
3: C1-O2-N3-C4 129°; O2 on N3 axial; F7 on N6 equatorial | 0.006
4: C1-O2-N3-C4 121°; O2 on N3 equatorial; F7 on N6 axial | 0.014
5: C1-O2-N3-C4 -122°; O2 on N3 axial; F7 on N6 axial | 0.042